## Bond strengths, calculated (gas phase, 298.15 K, some bonds left out, from a machine-learned potential, ±0.02 eV)

### Nc1ccc2cccc(S)c2c1

bond	radicals formed	bond dissociation enthalpy (eV)
C-H	Nc1[c]cc2cccc(S)c2c1 + hydrogen atom, [H]	4.911
C-H	Nc1ccc2cc[c]c(S)c2c1 + hydrogen atom, [H]	4.907
C-H	Nc1ccc2[c]ccc(S)c2c1 + hydrogen atom, [H]	4.905
C-H	Nc1ccc2c[c]cc(S)c2c1 + hydrogen atom, [H]	4.904
C-H	Nc1c[c]c2cccc(S)c2c1 + hydrogen atom, [H]	4.902
C-H	Nc1[c]c2c(S)cccc2cc1 + hydrogen atom, [H]	4.890
C-N	amino radical, [NH2] + Sc1cccc2cc[c]cc12	4.542
N-H	[NH]c1ccc2cccc(S)c2c1 + hydrogen atom, [H]	3.893
C-S	Nc1ccc2ccc[c]c2c1 + sulfanyl radical, [SH]	3.820
S-H	Nc1ccc2cccc([S])c2c1 + hydrogen atom, [H]	3.352

### O=[N+]([O-])C1CCCc2c(ccc3ccnnc23)C1

bond	radicals formed	bond dissociation enthalpy (eV)
C-H	O=[N+]([O-])C1CCCc2c(c[c]c3ccnnc23)C1 + hydrogen atom, [H]	4.921
C-H	O=[N+]([O-])C1CCCc2c([c]cc3ccnnc23)C1 + hydrogen atom, [H]	4.887
C-H	O=[N+]([O-])C1CCCc2c(ccc3[c]cnnc23)C1 + hydrogen atom, [H]	4.835
C-H	O=[N+]([O-])C1CCCc2c(ccc3c[c]nnc23)C1 + hydrogen atom, [H]	4.808
C-H	O=[N+]([O-])C1[CH]CCc2c(ccc3ccnnc23)C1 + hydrogen atom, [H]	4.284
C-H	O=[N+]([O-])C1C[CH]Cc2c(ccc3ccnnc23)C1 + hydrogen atom, [H]	4.268
C-H	O=[N+]([O-])[C]1CCCc2c(ccc3ccnnc23)C1 + hydrogen atom, [H]	4.011
C-H	O=[N+]([O-])C1[CH]c2ccc3ccnnc3c2CCC1 + hydrogen atom, [H]	3.934
C-H	O=[N+]([O-])C1CC[CH]c2c(ccc3ccnnc23)C1 + hydrogen atom, [H]	3.829

### COC(=O)CN=CCOC(C)=O

bond	radicals formed	bond dissociation enthalpy (eV)
C-O	methoxy radical, C[O] + CC(=O)OCC=NC[C]=O	4.337
C-O	COC(=O)CN=CC[O] + acetyl radical, C[C]=O	4.330
C-H	[CH2]OC(=O)CN=CCOC(C)=O + hydrogen atom, [H]	4.320
C-H	[CH2]C(=O)OCC=NCC(=O)OC + hydrogen atom, [H]	4.273
C-H	COC(=O)CN=[C]COC(C)=O + hydrogen atom, [H]	4.220
C-C	COC(=O)CN=CCO[C]=O + methyl radical, [CH3]	4.114
C-C	[CH]=NCC(=O)OC + [CH2]OC(C)=O	3.843
C-H	COC(=O)CN=C[CH]OC(C)=O + hydrogen atom, [H]	3.819
C-O	methyl radical, [CH3] + CC(=O)OCC=NCC([O])=O	3.813
C-H	COC(=O)[CH]N=CCOC(C)=O + hydrogen atom, [H]	3.681
C-C	CO[C]=O + [CH2]N=CCOC(C)=O	3.430
C-O	[CH2]C=NCC(=O)OC + CC([O])=O	3.298
C-N	[CH2]C(=O)OC + CC(=O)OCC=[N]	3.014

### CS(=O)(=O)c1cnccc1C1CC1

bond	radicals formed	bond dissociation enthalpy (eV)
C-C	CS(=O)(=O)c1[c]ccnc1 + [CH]1CC1	4.932
C-H	CS(=O)(=O)c1cnc[c]c1C1CC1 + hydrogen atom, [H]	4.875
C-H	CS(=O)(=O)c1[c]nccc1C1CC1 + hydrogen atom, [H]	4.708
C-H	CS(=O)(=O)c1cnccc1C1[CH]C1 + hydrogen atom, [H]	4.700
C-H	CS(=O)(=O)c1cn[c]cc1C1CC1 + hydrogen atom, [H]	4.674
C-H	[CH2]S(=O)(=O)c1cnccc1C1CC1 + hydrogen atom, [H]	4.531
C-H	CS(=O)(=O)c1cnccc1[C]1CC1 + hydrogen atom, [H]	4.250
C-S	C[S](=O)=O + [c]1cnccc1C1CC1	3.480
C-S	methyl radical, [CH3] + O=[S](=O)c1cnccc1C1CC1	3.129

### CNc1ccc(C(C)(C)C[N+](=O)[O-])cc1N

bond	radicals formed	bond dissociation enthalpy (eV)
C-H	CNc1[c]cc(C(C)(C)C[N+](=O)[O-])cc1N + hydrogen atom, [H]	4.888
C-H	CNc1c[c]c(C(C)(C)C[N+](=O)[O-])cc1N + hydrogen atom, [H]	4.858
C-H	CNc1ccc(C(C)(C)C[N+](=O)[O-])[c]c1N + hydrogen atom, [H]	4.847
C-N	CNc1[c]cc(C(C)(C)C[N+](=O)[O-])cc1 + amino radical, [NH2]	4.548
C-N	C[NH] + CC(C)(C[N+](=O)[O-])c1cc[c]c(N)c1	4.436
C-H	[CH2]C(C)(C[N+](=O)[O-])c1ccc(NC)c(N)c1 + hydrogen atom, [H]	4.422
C-H	CNc1ccc(C(C)(C)[CH][N+](=O)[O-])cc1N + hydrogen atom, [H]	4.248
C-C	CNc1cc[c]cc1N + C[C](C)C[N+](=O)[O-]	4.245
C-H	[CH2]Nc1ccc(C(C)(C)C[N+](=O)[O-])cc1N + hydrogen atom, [H]	4.015
N-H	CNc1ccc(C(C)(C)C[N+](=O)[O-])cc1[NH] + hydrogen atom, [H]	3.644
N-H	C[N]c1ccc(C(C)(C)C[N+](=O)[O-])cc1N + hydrogen atom, [H]	3.618
C-C	CNc1ccc([C](C)C)cc1N + [CH2][N+](=O)[O-]	3.319
C-C	CNc1ccc([C](C)C[N+](=O)[O-])cc1N + methyl radical, [CH3]	3.233
C-N	methyl radical, [CH3] + CC(C)(C[N+](=O)[O-])c1ccc([NH])c(N)c1	2.918

### C=Cc1cccnc1OC

bond	radicals formed	bond dissociation enthalpy (eV)
C-C	vinyl radical, [CH]=C + COc1[c]cccn1	5.092
C-H	C=Cc1c[c]cnc1OC + hydrogen atom, [H]	4.960
C-H	[CH]=Cc1cccnc1OC + hydrogen atom, [H]	4.860
C-H	C=Cc1[c]ccnc1OC + hydrogen atom, [H]	4.857
C-H	C=Cc1cc[c]nc1OC + hydrogen atom, [H]	4.693
C-O	C=Cc1[c]nccc1 + methoxy radical, C[O]	4.474
C-H	C=[C]c1cccnc1OC + hydrogen atom, [H]	4.446
C-H	[CH2]Oc1ncccc1C=C + hydrogen atom, [H]	4.270
C-O	C=Cc1cccnc1[O] + methyl radical, [CH3]	3.031

### NCOC(=O)OCOc1ccccc1

bond	radicals formed	bond dissociation enthalpy (eV)
C-H	NCOC(=O)OCOc1cc[c]cc1 + hydrogen atom, [H]	4.928
C-H	NCOC(=O)OCOc1[c]cccc1 + hydrogen atom, [H]	4.907
C-H	NCOC(=O)OCOc1c[c]ccc1 + hydrogen atom, [H]	4.881
N-H	[NH]COC(=O)OCOc1ccccc1 + hydrogen atom, [H]	4.500
C-O	NC[O] + O=[C]OCOc1ccccc1	4.422
C-H	NCOC(=O)O[CH]Oc1ccccc1 + hydrogen atom, [H]	4.328
C-O	NCOC(=O)OC[O] + phenyl radical, [c]1ccccc1	4.322
C-O	NCO[C]=O + [O]COc1ccccc1	4.289
C-H	N[CH]OC(=O)OCOc1ccccc1 + hydrogen atom, [H]	4.244
C-N	amino radical, [NH2] + [CH2]OC(=O)OCOc1ccccc1	3.980
C-O	NCOC([O])=O + [CH2]Oc1ccccc1	3.921
C-O	[CH2]N + [O]C(=O)OCOc1ccccc1	3.848
C-O	[CH2]OC(=O)OCN + phenoxy radical, [O]c1ccccc1	2.961

### BrCCc1ccco1

bond	radicals formed	bond dissociation enthalpy (eV)
C-H	BrCCc1[c]cco1 + hydrogen atom, [H]	5.206
C-H	BrCCc1c[c]co1 + hydrogen atom, [H]	5.203
C-H	BrCCc1cc[c]o1 + hydrogen atom, [H]	5.201
C-C	[CH2]CBr + [c]1ccco1	4.763
C-H	Br[CH]Cc1ccco1 + hydrogen atom, [H]	4.321
C-H	BrC[CH]c1ccco1 + hydrogen atom, [H]	3.630
C-C	[CH2]Br + [CH2]c1ccco1	3.234
C-Br	bromine atom, [Br] + [CH2]Cc1ccco1	3.109